**Computed enthalpies of isomers (isolated molecules, 298.15 K)**

C12H13NO3 (±3 kJ/mol)

isomer: ΔH relative to the lowest isomer listed (kJ/mol)
- COC(=O)N1C[C@H](c2ccccc2)CC1=O: 0
- O=C(N[C@H](C(=O)O)C1CC1)c1ccccc1: 49
- COC(=O)[C@H]1C(=O)N[C@@H]1Cc1ccccc1: 71
- COC(=O)/C=N\C(=O)Cc1ccc(C)cc1: 99
- C=C[C@H](O/C=C/c1ccc(N)cc1)C(=O)O: 161
- CO/C(Cc1ccco1)=N/Cc1ccco1: 260
- COc1ccc(/C=C/C=N/OC(C)=O)cc1: 271
- O=C(CC1CCC1)c1ccc([N+](=O)[O-])cc1: 398

C6H9ClO2 (±0.8 kJ/mol)

- C[C@H]1C(=O)OC[C@@H]1CCl: 0
- C[C@H]1C(=O)OC[C@H]1CCl: 4

C6H7ClO3 (±1.9 kJ/mol)

- O=C[C@H](/C=C/CCl)C(=O)O: 0
- CC(=O)/C=C/C(=O)OCCl: 1
- O=CCC(=O)/C=C(\O)CCl: 8
- OC(O)(CCl)c1ccco1: 9
- COC(=O)[C@H](C=O)/C=C\Cl: 41

C15H25F3OSi (±4 kJ/mol)

- CC(C)c1occ(C(C)(C)C)c1[Si](C)(C)CC(F)(F)F: 0
- C=C[C@]12CC[C@@H](C(F)F)[C@H](F)[C@H]1O[C@@H](C[Si](C)(C)C)C2: 67

C11H18N2O2S (±1.1 kJ/mol)

- N#C[C@H]1CC[C@H]2CC[C@H](S(N)(=O)=O)C[C@@H]2C1: 0
- N#C[C@H]1CC[C@@H]2CC[C@H](S(N)(=O)=O)C[C@H]2C1: 7
- N#C[C@H]1CC[C@H]2CC[C@H](S(N)(=O)=O)C[C@H]2C1: 13
- N#C[C@H]1CC[C@H]2CC[C@@H](S(N)(=O)=O)C[C@H]2C1: 37

C8H16O3 (±0.9 kJ/mol)

- CC(=O)[C@H](O)[C@@H](O)CC(C)C: 0
- CC(=O)[C@H](O)[C@H](O)CC(C)C: 4